Enthalpies of isomers (calculated, isolated molecules, 298.15 K, ±0.4 kcal/mol):

**C16H20F3N3S2**

| isomer | enthalpy above the lowest of these (kcal/mol) |
| --- | --- |
| FC(F)(F)c1cnc(N[C@H]2C[C@]34CCCCCS[C@@H]3C[C@@H]4S2)cn1 | 2.2 |
| FC(F)(F)c1cnc(N[C@H]2C[C@@]34CCCCCS[C@H]3C[C@H]4S2)cn1 | 1.6 |
| FC(F)(F)c1cnc(N[C@H]2C[C@]34CCCCCS[C@H]3C[C@@H]4S2)cn1 | 0.0 |
| FC(F)(F)c1cnc(N[C@H]2C[C@]34CCCCCS[C@H]3C[C@H]4S2)cn1 | 24.6 |

**C6H15NO2Si**

| isomer | enthalpy above the lowest of these (kcal/mol) |
| --- | --- |
| C[Si](C)(C)CC(=O)OCN | 1.2 |
| C[Si](C)(C)C[C@H](N)C(=O)O | 0.0 |
| C[Si](C)(C)CN(C=O)CO | 15.1 |
| CC(=O)ONC[Si](C)(C)C | 42.0 |
| C[C@H](C[SiH3])OC(=O)CCN | 35.8 |